Bonds broken and formed (calculated, isolated molecules, 298.15 K, bond dissociation enthalpies in kJ/mol, ±2 kJ/mol)

CC(C)CC=Cc1cccc(N)c1 + hydrogen chloride, Cl → Nc1cccc(C=CCCl)c1 + propane, CCC; broken C-C in CC(C)CC=Cc1cccc(N)c1 289.0, Cl-H in hydrogen chloride, Cl 431.1; formed C-Cl in Nc1cccc(C=CCCl)c1 273.3, C-H in propane, CCC 411.8; ΔH 720.1 - 685.1 = 35.0 kJ/mol